## Conformers of CC(=O)/C=C/[C@H]1C[C@@H]1[N+](=O)[O-] (calculated, isolated molecules, atoms numbered as in the SMILES, hydrogens last, machine-learned potential, ±0.4 kJ/mol)

conformer: shape, relative energy (kJ/mol)
1: C1-C2-C4-C5 -179°; C4-C5-C6-C7 148°; C7-C8-N9-O10 149°, 0.0
2: C1-C2-C4-C5 0°; C4-C5-C6-C7 16°; C7-C8-N9-O10 -32°, 3.9
3: C1-C2-C4-C5 2°; C4-C5-C6-C7 -80°; C7-C8-N9-O10 -33°, 6.6